Calculated forces (±0.009 eV/Å), one bond to hydrogen stretched or pressed. Atoms in the order of the SMILES, hydrogens last

molecule                  bond    relaxed length (Å)  length (Å)  force on H, away from its neighbour (eV/Å)  energy above the relaxed shape (eV)
C[S@](=O)CC(=O)/C=C/CC#N  C7–H17  1.083               1.191       -2.763                                      0.165